Vibrations of CC(=O)C/C=C\N[N+](=O)[O-], C5H8N2O3 (calculated, isolated molecules, harmonic)

Vibrational wavenumbers, cm⁻¹: 40, 78, 84, 127, 150, 158, 200, 291, 372, 474, 525, 538, 596, 633, 683, 724, 779, 792, 821, 910, 958, 980, 1018, 1051, 1082, 1159, 1202, 1259, 1281, 1325, 1348, 1392, 1400, 1463, 1470, 1484, 1490, 1654, 1708, 1757, 3044, 3052, 3113, 3122, 3169, 3212, 3246, 3458
Zero-point energy: 364 kJ/mol
Entropy at 298.15 K (vibrations below 60 cm^-1 counted as 60): 421.5 J/(mol K)
Rotational constants (GHz): 2.830, 0.722, 0.616